# Calculated conformers (isolated molecules, atoms numbered as in the SMILES, hydrogens last, ±0.1 kcal/mol)

## O=S(=O)(C1CCCC1)[C@@H]1C[C@@H]2Cc3[nH]nnc3C[C@H]21

conformer  shape                                ΔE (kcal/mol)
1          O1-S2-C4-C5 62°; O1-S2-C9-C10 -78°   0.00
2          O1-S2-C4-C5 54°; O1-S2-C9-C10 70°    0.58
3          O1-S2-C4-C5 -175°; O1-S2-C9-C10 44°  0.68
4          O1-S2-C4-C5 -72°; O1-S2-C9-C10 174°  0.80
5          O1-S2-C4-C5 179°; O1-S2-C9-C10 -63°  1.21

## O=S(=O)(C1CCCC1)[C@@H]1C[C@H]2Cc3[nH]nnc3C[C@@H]21

conformer  shape                                 ΔE (kcal/mol)
1          O1-S2-C4-C5 -52°; O1-S2-C9-C10 -71°   0.00
2          O1-S2-C4-C5 64°; O1-S2-C9-C10 39°     0.70
3          O1-S2-C4-C5 -175°; O1-S2-C9-C10 -54°  1.55
4          O1-S2-C4-C5 69°; O1-S2-C9-C10 34°     1.63

## O=S(=O)(C1CCCC1)[C@@H]1C[C@H]2Cc3[nH]nnc3C[C@H]21

conformer  shape                                ΔE (kcal/mol)
1          O1-S2-C4-C5 -53°; O1-S2-C9-C10 -71°  0.00
2          O1-S2-C4-C5 -178°; O1-S2-C9-C10 58°  0.20
3          O1-S2-C4-C5 57°; O1-S2-C9-C10 38°    0.30
4          O1-S2-C4-C5 62°; O1-S2-C9-C10 29°    0.73